Acidities of COC(=O)c1cc([N+](=O)[O-])n[nH]1, computed (gas phase, 298.15 K, machine-learned potential, ±0.5 kcal/mol)

ion formed: atom; deprotonation enthalpy (kcal/mol)
COC(=O)c1cc([N+](=O)[O-])n[n-]1: N; 325.9